**Calculated effects of one substituent (gas phase, 298.15 K, from a machine-learned potential, ±0.5 kcal/mol)**

Bond dissociation enthalpy

| substituent | molecule | product | bond dissociation enthalpy (kcal/mol) |
| --- | --- | --- | --- |
| dimethylamino | CN(C)COC(=O)C(N)Cl | CN(C)CO[C]=O + N[CH]Cl | 85.2 |
| chloro | NC(Cl)C(=O)OCCl | N[CH]Cl + O=[C]OCCl | 85.6 |
| methoxy | COCOC(=O)C(N)Cl | COCO[C]=O + N[CH]Cl | 85.6 |
| amino | NCOC(=O)C(N)Cl | NCO[C]=O + N[CH]Cl | 85.9 |
| methylthio | CSCOC(=O)C(N)Cl | CSCO[C]=O + N[CH]Cl | 86.4 |
| acetoxy | CC(=O)OCOC(=O)C(N)Cl | CC(=O)OCO[C]=O + N[CH]Cl | 86.7 |
| cyclopropyl | NC(Cl)C(=O)OCC1CC1 | N[CH]Cl + O=[C]OCC1CC1 | 86.8 |
| methyl | CCOC(=O)C(N)Cl | CCO[C]=O + N[CH]Cl | 86.8 |
| vinyl | C=CCOC(=O)C(N)Cl | C=CCO[C]=O + N[CH]Cl | 86.9 |
| aminomethyl | NCCOC(=O)C(N)Cl | NCCO[C]=O + N[CH]Cl | 86.9 |
| ethyl | CCCOC(=O)C(N)Cl | CCCO[C]=O + N[CH]Cl | 86.9 |
| isopropyl | CC(C)COC(=O)C(N)Cl | CC(C)CO[C]=O + N[CH]Cl | 87.0 |
| ethynyl | C#CCOC(=O)C(N)Cl | C#CCO[C]=O + N[CH]Cl | 87.1 |
| tert-butyl | CC(C)(C)COC(=O)C(N)Cl | CC(C)(C)CO[C]=O + N[CH]Cl | 87.2 |
| benzyl | NC(Cl)C(=O)OCCc1ccccc1 | N[CH]Cl + O=[C]OCCc1ccccc1 | 87.3 |
| acetamido | CC(=O)NCOC(=O)C(N)Cl | CC(=O)NCO[C]=O + N[CH]Cl | 87.5 |
| methoxycarbonyl | COC(=O)COC(=O)C(N)Cl | COC(=O)CO[C]=O + N[CH]Cl | 88.0 |
| methylsulfonyl | CS(=O)(=O)COC(=O)C(N)Cl | CS(=O)(=O)CO[C]=O + N[CH]Cl | 88.1 |
| acetyl | CC(=O)COC(=O)C(N)Cl | CC(=O)CO[C]=O + N[CH]Cl | 88.4 |
| carbamoyl | NC(=O)COC(=O)C(N)Cl | NC(=O)CO[C]=O + N[CH]Cl | 88.6 |

| substituent | molecule | product | bond dissociation enthalpy (kcal/mol) |
| --- | --- | --- | --- |
| fluoro | N=C(CF)OCOC(F)(F)F | N=[C]CF + [O]COC(F)(F)F | 92.1 |
| carbamoyl | N=C(CC(N)=O)OCOC(F)(F)F | N=[C]CC(N)=O + [O]COC(F)(F)F | 94.2 |
| trifluoromethyl | N=C(CC(F)(F)F)OCOC(F)(F)F | N=[C]CC(F)(F)F + [O]COC(F)(F)F | 94.5 |
| H | CC(=N)OCOC(F)(F)F | C[C]=N + [O]COC(F)(F)F | 95.1 |
| ethyl | CCCC(=N)OCOC(F)(F)F | CCC[C]=N + [O]COC(F)(F)F | 95.3 |
| difluoromethyl | N=C(CC(F)F)OCOC(F)(F)F | N=[C]CC(F)F + [O]COC(F)(F)F | 95.6 |
| 2-oxopropyl | CC(=O)CCC(=N)OCOC(F)(F)F | CC(=O)CC[C]=N + [O]COC(F)(F)F | 96.1 |
| 4-pyridyl | N=C(Cc1ccncc1)OCOC(F)(F)F | N=[C]Cc1ccncc1 + [O]COC(F)(F)F | 96.9 |
| chloro | N=C(CCl)OCOC(F)(F)F | N=[C]CCl + [O]COC(F)(F)F | 97.5 |

Proton affinity

| substituent | molecule | product | proton affinity (kcal/mol) |
| --- | --- | --- | --- |
| nitro | CC(=O)OCC(=O)N(C)C[N+](=O)[O-] | CC(=O)OCC(=[OH+])N(C)C[N+](=O)[O-] | 209.1 |
| methylsulfonyl | CC(=O)OCC(=O)N(C)CS(C)(=O)=O | CC(=O)OCC(=[OH+])N(C)CS(C)(=O)=O | 212.2 |
| bromo | CC(=O)OCC(=O)N(C)CBr | CC(=O)OCC(=[OH+])N(C)CBr | 213.9 |
| fluoro | CC(=O)OCC(=O)N(C)CF | CC(=O)OCC(=[OH+])N(C)CF | 214.0 |
| methylthio | CSCN(C)C(=O)COC(C)=O | CSCN(C)C(=[OH+])COC(C)=O | 218.7 |
| formyl | CC(=O)OCC(=O)N(C)CC=O | CC(=O)OCC(=[OH+])N(C)CC=O | 220.0 |
| carbamoyl | CC(=O)OCC(=O)N(C)CC(N)=O | CC(=O)OCC(=[OH+])N(C)CC(N)=O | 220.9 |
| vinyl | C=CCN(C)C(=O)COC(C)=O | C=CCN(C)C(=[OH+])COC(C)=O | 221.8 |
| phenyl | CC(=O)OCC(=O)N(C)Cc1ccccc1 | CC(=O)OCC(=[OH+])N(C)Cc1ccccc1 | 222.3 |
| acetyl | CC(=O)CN(C)C(=O)COC(C)=O | CC(=O)CN(C)C(=[OH+])COC(C)=O | 222.4 |
| methyl | CCN(C)C(=O)COC(C)=O | CCN(C)C(=[OH+])COC(C)=O | 222.9 |
| isopropyl | CC(=O)OCC(=O)N(C)CC(C)C | CC(=O)OCC(=[OH+])N(C)CC(C)C | 223.1 |
| ethyl | CCCN(C)C(=O)COC(C)=O | CCCN(C)C(=[OH+])COC(C)=O | 223.3 |
| methoxymethyl | COCCN(C)C(=O)COC(C)=O | COCCN(C)C(=[OH+])COC(C)=O | 223.5 |
| hydroxymethyl | CC(=O)OCC(=O)N(C)CCO | CC(=O)OCC(=[OH+])N(C)CCO | 223.6 |
| aminomethyl | CC(=O)OCC(=O)N(C)CCN | CC(=O)OCC(=[OH+])N(C)CCN | 224.1 |
| 4-methoxyphenyl | COc1ccc(CN(C)C(=O)COC(C)=O)cc1 | COc1ccc(CN(C)C(=[OH+])COC(C)=O)cc1 | 224.3 |
| tert-butyl | CC(=O)OCC(=O)N(C)CC(C)(C)C | CC(=O)OCC(=[OH+])N(C)CC(C)(C)C | 224.4 |
| acetamido | CC(=O)NCN(C)C(=O)COC(C)=O | CC(=O)NCN(C)C(=[OH+])COC(C)=O | 225.5 |
| benzyl | CC(=O)OCC(=O)N(C)CCc1ccccc1 | CC(=O)OCC(=[OH+])N(C)CCc1ccccc1 | 227.5 |